**Geometry (computed, gas phase, Å, at the energy minimum)**

**C[P@](C/N=C/C1CNCNC1)c1cccc2ncnnc12, C14H19N6P**

Rotational constants (GHz): 0.370, 0.278, 0.219

40
C14H19N6P
H -2.10 0.55 -2.74
H -0.73 -1.77 -3.82
N 0.63 2.53 0.41
H -0.50 -1.05 3.58
H -2.68 -2.28 -2.35
H 3.91 -0.42 -0.70
C -0.69 -0.78 -3.37
H 0.49 -1.65 -0.37
H -3.56 -0.93 -1.65
H -1.15 0.06 4.79
N 0.27 -0.84 -2.28
C 1.13 0.70 1.86
H 3.49 -1.71 1.39
C -2.57 -1.27 -1.94
N -2.06 -0.42 -3.01
H -1.98 -2.16 -0.05
N -1.75 -0.12 1.36
P -0.11 1.33 3.04
H 0.58 -0.25 4.76
C 1.39 1.44 0.66
C 1.90 -0.42 2.08
C 2.39 1.03 -0.25
C 2.91 -0.82 1.16
C -0.31 -0.13 4.13
C -1.64 -1.36 -0.71
C -1.67 1.15 2.04
N 2.60 1.75 -1.38
H 1.95 3.41 -2.40
C 3.16 -0.12 0.01
H 0.46 0.09 -1.93
H -1.57 0.85 -0.45
H -0.22 -2.72 -1.57
H -0.33 -0.07 -4.11
N 0.84 3.22 -0.68
C 1.82 2.80 -1.52
H -2.48 1.22 2.77
C -1.65 -0.10 0.09
H -1.72 2.01 1.36
H 1.75 -1.02 2.96
C -0.22 -1.70 -1.20

**C[P@](C/N=C\C1CNCNC1)c1cccc2ncnnc12, C14H19N6P**

Rotational constants (GHz): 0.385, 0.251, 0.194

40
C14H19N6P
N 1.36 -0.23 1.96
C 0.27 -2.18 1.09
C -0.48 1.63 -0.12
H 1.25 0.78 -1.13
H 4.21 1.08 1.21
H -2.83 -0.33 2.09
C -0.38 3.42 -2.37
H 1.42 -4.28 -1.32
H 3.36 -2.73 -1.29
C 0.73 1.73 -1.06
C 2.50 -1.49 0.25
H 0.26 4.21 -1.98
C 0.32 -3.23 0.21
H -2.27 2.78 -1.95
C -2.33 -3.11 1.67
H -0.66 3.68 -3.39
C 1.39 -1.29 1.11
C 2.51 -2.59 -0.64
H -1.26 0.48 2.06
N -1.58 3.39 -1.54
C -1.36 0.47 -0.51
C 3.41 0.36 1.14
C -1.83 -0.35 1.65
C 1.43 -3.44 -0.65
H -2.55 -2.96 0.62
H -1.52 0.35 -1.58
H -0.08 1.48 -2.92
N 0.41 2.20 -2.40
C -1.27 2.96 -0.19
N -1.98 -0.38 0.21
H -0.50 -3.93 0.15
H -0.12 1.50 0.90
P -1.08 -1.92 2.30
H -0.65 3.74 0.27
H 1.44 2.45 -0.62
H -3.24 -2.96 2.25
N 2.36 0.60 1.98
H -2.19 2.88 0.39
H -2.00 -4.13 1.85
N 3.54 -0.63 0.29